Geometry and vibrations of CO[C@]1(C(N)N)[C@H](/C=C/Cc2nc(F)nc(NO)n2)[C@@]1(N)B(O)O, C11H19BFN7O4, calculated (isolated molecules, Å, at the energy minimum):

43
CO[C@]1(C(N)N)[C@H](/C=C/Cc2nc(F)nc(NO)n2)[C@@]1(N)B(O)O
H 1.407 -5.686 4.630
H -2.469 -1.387 1.798
C -1.045 0.216 0.297
H 2.911 1.763 -3.727
F 1.157 -1.089 5.925
C 0.459 -1.679 4.977
C -0.266 1.179 -0.495
H -2.437 1.655 -3.046
O -1.698 3.831 -2.797
N 2.339 2.132 -1.114
N 0.647 -2.977 4.873
O 0.449 -5.656 4.695
C 1.829 1.162 -2.105
H -1.604 -0.539 -0.239
H 1.209 -0.878 -3.873
H -0.541 0.997 2.184
H -0.303 -1.794 -3.674
H 2.403 0.231 -2.065
H 3.286 2.387 -1.368
H 1.136 3.475 -1.374
N -0.319 -0.894 4.270
H 0.263 1.917 0.093
C 0.177 -0.829 -3.530
H -0.340 -0.061 -4.106
N -2.085 1.149 -2.246
H 1.514 2.587 -3.523
H -2.590 -0.182 3.095
O 0.407 3.993 -1.778
N -0.938 -2.855 3.096
C -1.901 -0.724 2.444
H -1.532 4.766 -2.933
H 2.382 1.708 -0.195
B -0.667 3.240 -2.123
C -0.817 1.705 -1.834
N 1.942 1.672 -3.452
O 0.104 -0.560 -2.132
C -1.099 0.251 1.630
H -1.995 0.171 -2.487
C 0.391 0.761 -1.781
H -0.722 -5.253 3.142
C -1.006 -1.549 3.317
N 0.058 -4.842 3.630
C -0.095 -3.511 3.904

Harmonic vibrations (cm^-1): 10, 10, 26, 48, 73, 80, 98, 104, 123, 151, 164, 171, 182, 190, 191, 209, 224, 228, 235, 262, 268, 271, 287, 298, 314, 322, 335, 347, 374, 380, 434, 443, 452, 476, 525, 536, 549, 579, 583, 596, 602, 614, 633, 639, 709, 746, 761, 774, 785, 833, 836, 847, 863, 900, 931, 953, 957, 987, 992, 1000, 1002, 1010, 1031, 1057, 1078, 1085, 1095, 1104, 1110, 1136, 1174, 1183, 1197, 1198, 1208, 1230, 1242, 1248, 1270, 1281, 1293, 1307, 1330, 1346, 1376, 1386, 1414, 1428, 1435, 1444, 1449, 1470, 1476, 1478, 1482, 1502, 1510, 1549, 1608, 1639, 1641, 1642, 1665, 1715, 3023, 3035, 3047, 3111, 3131, 3138, 3158, 3164, 3194, 3400, 3486, 3499, 3517, 3572, 3587, 3610, 3613, 3811, 3858
Zero-point energy: 9.297 eV
Entropy at 298.15 K (vibrations below 60 cm^-1 counted as 60): 686.4 J/(mol K)
Rotational constants (GHz): 0.427, 0.092, 0.089